## Enthalpies of isomers of C8H16 (calculated, gas phase, 298.15 K, ±0.008 eV)

isomer: enthalpy above the lowest of these (eV)
- C[C@H]1CCCC[C@@H]1C: 0.000
- C[C@H]1CCCC[C@H]1C: 0.078